Enthalpies of homolysis (computed, gas phase, 298.15 K, ±0.5 kcal/mol)

CC(C)(C)CCCCC(F)(F)F

bond	radicals formed	enthalpy of homolysis (kcal/mol)
C-C	methyl radical, [CH3] + C[C](C)CCCCC(F)(F)F	86.9
C-C	tert-butyl radical, C[C](C)C + [CH2]CCCC(F)(F)F	85.9
C-C	[CH2]C(C)(C)C + [CH2]CCC(F)(F)F	89.2
C-C	[CH2]CC(C)(C)C + [CH2]CC(F)(F)F	89.5
C-C	[CH2]CCC(C)(C)C + [CH2]C(F)(F)F	93.3
C-C	[CH2]CCCC(C)(C)C + F[C](F)F	101.9
C-F	CC(C)(C)CCCC[C](F)F + fluorine atom, [F]	127.9
C-H	[CH2]C(C)(C)CCCCC(F)(F)F + hydrogen atom, [H]	102.6
C-H	CC(C)(C)[CH]CCCC(F)(F)F + hydrogen atom, [H]	99.5
C-H	CC(C)(C)C[CH]CCC(F)(F)F + hydrogen atom, [H]	98.5
C-H	CC(C)(C)CC[CH]CC(F)(F)F + hydrogen atom, [H]	99.7
C-H	CC(C)(C)CCC[CH]C(F)(F)F + hydrogen atom, [H]	102.2

CC(C)(C)CCCCC(N)=O

bond	radicals formed	enthalpy of homolysis (kcal/mol)
C-C	methyl radical, [CH3] + C[C](C)CCCCC(N)=O	86.3
C-C	tert-butyl radical, C[C](C)C + [CH2]CCCC(N)=O	86.0
C-C	[CH2]C(C)(C)C + [CH2]CCC(N)=O	89.1
C-C	[CH2]CC(C)(C)C + [CH2]CC(N)=O	88.8
C-C	[CH2]CCC(C)(C)C + [CH2]C(N)=O	86.5
C-C	[CH2]CCCC(C)(C)C + N[C]=O	87.5
C-N	CC(C)(C)CCCC[C]=O + amino radical, [NH2]	98.5
C-H	[CH2]C(C)(C)CCCCC(N)=O + hydrogen atom, [H]	101.9
C-H	CC(C)(C)[CH]CCCC(N)=O + hydrogen atom, [H]	99.1
C-H	CC(C)(C)C[CH]CCC(N)=O + hydrogen atom, [H]	98.7
C-H	CC(C)(C)CC[CH]CC(N)=O + hydrogen atom, [H]	99.4
C-H	CC(C)(C)CCC[CH]C(N)=O + hydrogen atom, [H]	94.4
N-H	CC(C)(C)CCCCC([NH])=O + hydrogen atom, [H]	112.3

CC(C)(C)CCCCCl

bond	radicals formed	enthalpy of homolysis (kcal/mol)
C-C	methyl radical, [CH3] + C[C](C)CCCCCl	87.1
C-C	tert-butyl radical, C[C](C)C + [CH2]CCCCl	85.8
C-C	[CH2]C(C)(C)C + [CH2]CCCl	89.2
C-C	[CH2]CC(C)(C)C + [CH2]CCl	88.5
C-C	[CH2]CCC(C)(C)C + [CH2]Cl	88.9
C-Cl	[CH2]CCCC(C)(C)C + chlorine atom, [Cl]	85.2
C-H	[CH2]C(C)(C)CCCCCl + hydrogen atom, [H]	102.1
C-H	CC(C)(C)[CH]CCCCl + hydrogen atom, [H]	99.1
C-H	CC(C)(C)C[CH]CCCl + hydrogen atom, [H]	98.8
C-H	CC(C)(C)CC[CH]CCl + hydrogen atom, [H]	98.0
C-H	CC(C)(C)CCC[CH]Cl + hydrogen atom, [H]	97.5

CC(C)(C)CCCCS

bond	radicals formed	enthalpy of homolysis (kcal/mol)
C-C	methyl radical, [CH3] + C[C](C)CCCCS	87.0
C-C	tert-butyl radical, C[C](C)C + [CH2]CCCS	85.8
C-C	[CH2]C(C)(C)C + [CH2]CCS	88.7
C-C	[CH2]CC(C)(C)C + [CH2]CS	87.6
C-C	[CH2]CCC(C)(C)C + [CH2]S	83.3
C-S	[CH2]CCCC(C)(C)C + sulfanyl radical, [SH]	74.8
C-H	[CH2]C(C)(C)CCCCS + hydrogen atom, [H]	102.0
C-H	CC(C)(C)[CH]CCCS + hydrogen atom, [H]	99.1
C-H	CC(C)(C)C[CH]CCS + hydrogen atom, [H]	98.1
C-H	CC(C)(C)CC[CH]CS + hydrogen atom, [H]	98.1
C-H	CC(C)(C)CCC[CH]S + hydrogen atom, [H]	94.2
S-H	CC(C)(C)CCCC[S] + hydrogen atom, [H]	86.8